# Reaction enthalpies from bond strengths, computed (gas phase, 298.15 K, bond dissociation enthalpies in kJ/mol, ±2 kJ/mol)

C#CCC(C=C)C(=O)O + C → C#CCC(C=C)C(=O)OC + [H][H]
Broken: O-H in C#CCC(C=C)C(=O)O 460, C-H in C 438
Formed: O-C in C#CCC(C=C)C(=O)OC 368, H-H in [H][H] 435
ΔH = 898 - 803 = 95 kJ/mol

CC(Br)CC(=O)O + Br → O=C(O)CBr + CCBr
Broken: C-C in CC(Br)CC(=O)O 355, Br-H in Br 365
Formed: C-Br in O=C(O)CBr 260, C-H in CCBr 413
ΔH = 720 - 673 = 47 kJ/mol